Vibrations (calculated, isolated molecules, harmonic)

C#Cc1cccc(NC(=O)CCO)c1, C11H11NO2

Harmonic vibrations (cm^-1): 15, 39, 66, 89, 136, 136, 188, 244, 262, 286, 344, 361, 434, 468, 472, 530, 534, 569, 582, 612, 630, 636, 664, 699, 700, 755, 810, 882, 886, 916, 931, 948, 1004, 1005, 1017, 1076, 1108, 1112, 1174, 1188, 1201, 1227, 1272, 1277, 1333, 1345, 1390, 1402, 1437, 1441, 1460, 1512, 1524, 1578, 1631, 1657, 1744, 2167, 3027, 3037, 3088, 3108, 3177, 3196, 3215, 3262, 3462, 3630, 3783
Zero-point energy: 124.5 kcal/mol
Entropy at 298.15 K (vibrations below 60 cm^-1 counted as 60): 478.7 J/(mol K)
Rotational constants (GHz): 2.107, 0.278, 0.249

CN(C)COc1oncc1[C@](F)(Cl)n1cnnn1, C8H10ClFN6O2

Harmonic vibrations (cm^-1): 17, 28, 44, 62, 83, 99, 111, 154, 176, 191, 219, 234, 253, 273, 308, 323, 348, 377, 393, 431, 451, 481, 552, 618, 622, 661, 676, 726, 734, 772, 854, 880, 887, 889, 897, 914, 950, 972, 1032, 1049, 1079, 1082, 1106, 1120, 1128, 1187, 1190, 1205, 1217, 1236, 1264, 1318, 1332, 1377, 1385, 1399, 1430, 1452, 1466, 1473, 1489, 1500, 1502, 1514, 1520, 1539, 1564, 1675, 2999, 3026, 3094, 3101, 3118, 3130, 3139, 3193, 3257, 3314
Zero-point energy: 127.0 kcal/mol
Entropy at 298.15 K (vibrations below 60 cm^-1 counted as 60): 550.8 J/(mol K)
Rotational constants (GHz): 0.504, 0.375, 0.266